# Computed electron affinities of radicals (gas phase, 298.15 K, from a machine-learned potential, ±0.6 kcal/mol)

radical,anion,electron affinity (kcal/mol)
CC([CH]C(=O)NC(F)(F)F)C1CCCCCC1,CC([CH-]C(=O)NC(F)(F)F)C1CCCCCC1,47.8
CC(CC(=O)[N]C(F)(F)F)C1CCCCCC1,CC(CC(=O)[N-]C(F)(F)F)C1CCCCCC1,93.4